Calculated positions (Å), a relaxed molecule. Atoms in the order of the SMILES, hydrogens last

{"atoms": ["C", "C", "O", "O", "N", "C", "F", "C", "O", "O", "H", "H", "H", "H", "H", "H"],
 "positions": [[0.847, 0.531, -2.483], [0.386, -0.307, -1.335], [0.061, -1.453, -1.347], [0.373, 0.479, -0.193], [-0.127, -0.203, 0.911], [0.832, -0.522, 1.897], [1.297, 0.606, 2.545], [-1.451, -0.005, 1.23], [-1.937, -0.35, 2.275], [-2.121, 0.559, 0.216], [1.011, -0.106, -3.344], [0.08, 1.27, -2.708], [1.758, 1.065, -2.221], [1.682, -1.002, 1.42], [0.35, -1.165, 2.626], [-3.038, 0.605, 0.512]]}

Bonds of each atom but hydrogen, with their lengths:
C1: C2 1.494, H11 1.084, H12 1.089, H13 1.088
C2: C1 1.494, O3 1.191, O4 1.386
O3: C2 1.191
O4: C2 1.386, N5 1.391
N5: O4 1.391, C6 1.412, C8 1.376
C6: N5 1.412, F7 1.381, H14 1.086, H15 1.085
F7: C6 1.381
C8: N5 1.376, O9 1.203, O10 1.340
O9: C8 1.203
O10: C8 1.340, H16 0.965

Double bonds: C2=O3, C8=O9

SMILES: CC(=O)ON(CF)C(=O)O